Calculated conformers (isolated molecules, atoms numbered as in the SMILES, hydrogens last, ±0.004 eV):

CC(=O)Oc1cccc(CCCO)c1

{"conformer": "1", "shape": "C1-C2-O4-C5 180°; C2-O4-C5-C6 126°; C8-C9-C10-C11 -80°; C9-C10-C11-C12 -48°; C10-C11-C12-O13 -57°; hydrogen bond O13-H···O3 2.19 Å", "delta_e_ev": 0.000}
{"conformer": "2", "shape": "C1-C2-O4-C5 -180°; C2-O4-C5-C6 -63°; C8-C9-C10-C11 101°; C9-C10-C11-C12 -61°; C10-C11-C12-O13 -59°", "delta_e_ev": 0.095}
{"conformer": "3", "shape": "C1-C2-O4-C5 -180°; C2-O4-C5-C6 -121°; C8-C9-C10-C11 98°; C9-C10-C11-C12 -62°; C10-C11-C12-O13 -57°", "delta_e_ev": 0.097}
{"conformer": "4", "shape": "C1-C2-O4-C5 180°; C2-O4-C5-C6 64°; C8-C9-C10-C11 101°; C9-C10-C11-C12 -62°; C10-C11-C12-O13 -60°", "delta_e_ev": 0.103}
{"conformer": "5", "shape": "C1-C2-O4-C5 -180°; C2-O4-C5-C6 -123°; C8-C9-C10-C11 86°; C9-C10-C11-C12 178°; C10-C11-C12-O13 61°", "delta_e_ev": 0.118}

C[C@@](N)(C#N)CC(=O)O

{"conformer": "1", "shape": "C1-C2-N3-H13 176°; C1-C2-C6-C7 -179°; C2-C6-C7-O8 -11°; C6-C7-O9-H17 179°; hydrogen bond N3-H···O8 2.19 Å", "delta_e_ev": 0.000}
{"conformer": "2", "shape": "C1-C2-N3-H13 48°; C1-C2-C6-C7 55°; C2-C6-C7-O8 -139°; C6-C7-O9-H17 -6°; hydrogen bond O9-H···N3 1.83 Å", "delta_e_ev": 0.063}
{"conformer": "3", "shape": "C1-C2-N3-H13 62°; C1-C2-C6-C7 65°; C2-C6-C7-O8 8°; C6-C7-O9-H17 -178°; hydrogen bond N3-H···O8 2.23 Å", "delta_e_ev": 0.079}
{"conformer": "4", "shape": "C1-C2-N3-H13 178°; C1-C2-C6-C7 -167°; C2-C6-C7-O8 141°; C6-C7-O9-H17 179°", "delta_e_ev": 0.090}
{"conformer": "5", "shape": "C1-C2-N3-H13 176°; C1-C2-C6-C7 68°; C2-C6-C7-O8 -72°; C6-C7-O9-H17 -179°", "delta_e_ev": 0.091}

17
C[C@@](N)(C#N)CC(=O)O conformer 1, 0.000 eV
C -0.418 -1.079 1.653
C -0.074 -0.604 0.243
N 1.228 -1.141 -0.126
C -1.158 -1.053 -0.670
N -2.009 -1.428 -1.358
C -0.014 0.924 0.230
C 0.303 1.516 -1.117
O 0.689 0.911 -2.083
O 0.116 2.847 -1.117
H 0.358 -0.739 2.335
H -0.461 -2.166 1.683
H -1.382 -0.688 1.970
H 1.437 -0.895 -1.085
H 1.216 -2.150 -0.058
H -0.954 1.349 0.579
H 0.769 1.238 0.922
H 0.353 3.157 -2.001

17
C[C@@](N)(C#N)CC(=O)O conformer 2, 0.063 eV
C 0.620 -1.050 -0.977
C 0.277 0.327 -0.415
N 1.230 0.661 0.653
C 0.342 1.324 -1.506
N 0.409 2.126 -2.337
C -1.145 0.356 0.169
C -1.416 -0.704 1.230
O -2.448 -1.313 1.269
O -0.451 -0.891 2.139
H 0.601 -1.786 -0.176
H 1.610 -1.041 -1.430
H -0.104 -1.335 -1.737
H 2.179 0.479 0.351
H 1.172 1.644 0.888
H -1.325 1.335 0.618
H -1.877 0.216 -0.622
H 0.327 -0.351 1.882

17
C[C@@](N)(C#N)CC(=O)O conformer 3, 0.079 eV
C 1.150 0.848 -0.817
C 0.355 -0.435 -0.540
N -0.797 -0.637 -1.417
C 1.265 -1.582 -0.740
N 2.004 -2.457 -0.898
C -0.118 -0.500 0.918
C -1.109 0.570 1.285
O -1.642 1.346 0.533
O -1.359 0.557 2.605
H 2.009 0.928 -0.151
H 1.512 0.840 -1.843
H 0.503 1.710 -0.677
H -0.489 -0.718 -2.377
H -1.394 0.177 -1.347
H -0.600 -1.461 1.099
H 0.729 -0.431 1.601
H -2.020 1.243 2.766

17
C[C@@](N)(C#N)CC(=O)O conformer 4, 0.090 eV
C 1.538 1.285 -0.138
C 0.242 0.520 0.116
N 0.018 0.466 1.554
C -0.859 1.216 -0.599
N -1.723 1.769 -1.136
C 0.387 -0.900 -0.449
C -0.873 -1.720 -0.563
O -1.125 -2.455 -1.476
O -1.698 -1.570 0.498
H 2.356 0.758 0.349
H 1.470 2.289 0.279
H 1.738 1.368 -1.204
H -0.851 -0.009 1.758
H -0.046 1.404 1.928
H 0.818 -0.865 -1.446
H 1.077 -1.433 0.209
H -2.470 -2.122 0.322

CO[C@@H]1CC[C@H](B(O)O)CC[C@@H]1S

{"conformer": "1", "shape": "C1-O2-C3-C4 -76°; C5-C6-B7-O8 4°; C6-B7-O8-H23 -2°; C6-B7-O9-H24 -179°; C11-C12-S13-H30 -78°", "delta_e_ev": 0.000}
{"conformer": "2", "shape": "C1-O2-C3-C4 -82°; C5-C6-B7-O8 31°; C6-B7-O8-H23 172°; C6-B7-O9-H24 -176°; C11-C12-S13-H30 174°", "delta_e_ev": 0.031}
{"conformer": "3", "shape": "C1-O2-C3-C4 -69°; C5-C6-B7-O8 154°; C6-B7-O8-H23 -3°; C6-B7-O9-H24 -177°; C11-C12-S13-H30 -71°", "delta_e_ev": 0.044}
{"conformer": "4", "shape": "C1-O2-C3-C4 -72°; C5-C6-B7-O8 86°; C6-B7-O8-H23 -176°; C6-B7-O9-H24 177°; C11-C12-S13-H30 -69°", "delta_e_ev": 0.175}